**Vibrations, computed (gas phase, harmonic)**

**C=C[C@@H](CC(C)=O)C[C@H](C=C)S(C)(=O)=O, C11H18O3S**

Vibrational wavenumbers, cm⁻¹: 18, 44, 51, 70, 72, 98, 103, 115, 122, 153, 189, 212, 216, 236, 290, 299, 317, 334, 347, 388, 410, 462, 478, 504, 538, 566, 580, 641, 695, 769, 815, 827, 861, 870, 916, 939, 961, 965, 972, 978, 991, 1020, 1031, 1034, 1045, 1092, 1109, 1136, 1164, 1179, 1208, 1248, 1262, 1271, 1285, 1310, 1322, 1325, 1350, 1351, 1367, 1378, 1392, 1398, 1459, 1463, 1463, 1465, 1470, 1482, 1490, 1501, 1685, 1692, 1763, 3033, 3042, 3044, 3045, 3064, 3079, 3098, 3106, 3116, 3135, 3144, 3145, 3163, 3163, 3168, 3182, 3237, 3240
Zero-point energy: 723 kJ/mol
Entropy at 298.15 K (vibrations below 60 cm^-1 counted as 60): 569.5 J/(mol K)
Rotational constants (GHz): 0.721, 0.371, 0.305

**C=C[C@@H](CN)S/C=C/[C@@H]1CO1, C8H13NOS**

Vibrational wavenumbers, cm⁻¹: 34, 41, 65, 112, 117, 150, 183, 215, 237, 260, 281, 312, 388, 420, 452, 548, 582, 604, 726, 802, 812, 849, 869, 903, 937, 944, 967, 982, 988, 1016, 1024, 1066, 1102, 1104, 1163, 1168, 1176, 1180, 1244, 1257, 1280, 1293, 1313, 1332, 1349, 1427, 1434, 1458, 1518, 1522, 1650, 1664, 1684, 2988, 3057, 3070, 3109, 3132, 3154, 3162, 3165, 3168, 3210, 3244, 3496, 3588
Zero-point energy: 525 kJ/mol
Entropy at 298.15 K (vibrations below 60 cm^-1 counted as 60): 469.4 J/(mol K)
Rotational constants (GHz): 1.389, 0.526, 0.471

**C=C[C@@H](CN)S/C=C/[C@H]1CO1, C8H13NOS**

Vibrational wavenumbers, cm⁻¹: 29, 36, 62, 92, 112, 122, 164, 184, 245, 266, 293, 310, 324, 408, 435, 473, 584, 652, 799, 807, 808, 840, 851, 881, 908, 942, 949, 967, 977, 1019, 1060, 1069, 1101, 1111, 1122, 1163, 1176, 1187, 1244, 1250, 1280, 1312, 1313, 1331, 1382, 1398, 1426, 1461, 1500, 1522, 1664, 1669, 1685, 3043, 3054, 3098, 3110, 3131, 3141, 3150, 3168, 3170, 3210, 3238, 3500, 3585
Zero-point energy: 524 kJ/mol
Entropy at 298.15 K (vibrations below 60 cm^-1 counted as 60): 477.1 J/(mol K)
Rotational constants (GHz): 2.014, 0.420, 0.367

**C=C[C@@H](CN)S/C=C\[C@H]1CO1, C8H13NOS**

Vibrational wavenumbers, cm⁻¹: 25, 49, 60, 80, 97, 130, 158, 222, 248, 277, 299, 320, 327, 403, 468, 522, 593, 662, 731, 762, 806, 843, 845, 872, 885, 945, 958, 961, 983, 1020, 1052, 1092, 1116, 1122, 1134, 1158, 1176, 1204, 1236, 1238, 1280, 1295, 1320, 1340, 1351, 1425, 1432, 1461, 1520, 1526, 1655, 1662, 1685, 2981, 3079, 3089, 3108, 3141, 3144, 3150, 3163, 3181, 3204, 3239, 3506, 3596
Zero-point energy: 524 kJ/mol
Entropy at 298.15 K (vibrations below 60 cm^-1 counted as 60): 476.9 J/(mol K)
Rotational constants (GHz): 2.261, 0.380, 0.345

**CC(C)C[C@@](O)(C#N)[Si](C)(C)C, C9H19NOSi**

Vibrational wavenumbers, cm⁻¹: 25, 44, 85, 91, 106, 141, 156, 158, 166, 177, 190, 200, 215, 230, 241, 260, 268, 293, 304, 348, 382, 416, 423, 481, 592, 634, 686, 699, 705, 714, 763, 770, 819, 863, 869, 872, 876, 936, 949, 978, 982, 1030, 1086, 1165, 1179, 1208, 1284, 1289, 1294, 1299, 1316, 1352, 1388, 1397, 1408, 1427, 1456, 1461, 1463, 1465, 1470, 1474, 1480, 1492, 1500, 1512, 1515, 2258, 3023, 3024, 3026, 3027, 3031, 3033, 3034, 3074, 3097, 3102, 3107, 3112, 3112, 3113, 3115, 3120, 3123, 3141, 3812
Zero-point energy: 694 kJ/mol
Entropy at 298.15 K (vibrations below 60 cm^-1 counted as 60): 546.9 J/(mol K)
Rotational constants (GHz): 1.136, 0.531, 0.492

**CN(CBr)[C@@]1(C(=O)O)Cc2nc[nH]c2C[C@H]1/C=N/O, C11H15BrN4O3**

Vibrational wavenumbers, cm⁻¹: 29, 42, 52, 66, 68, 104, 127, 150, 156, 167, 196, 221, 241, 246, 289, 309, 333, 364, 370, 378, 401, 407, 421, 494, 500, 536, 549, 588, 601, 613, 641, 658, 692, 704, 753, 774, 802, 828, 894, 898, 939, 954, 961, 976, 982, 1037, 1059, 1082, 1109, 1127, 1138, 1162, 1169, 1175, 1190, 1218, 1242, 1249, 1256, 1266, 1278, 1304, 1328, 1344, 1351, 1358, 1387, 1400, 1412, 1448, 1466, 1484, 1497, 1502, 1506, 1517, 1523, 1534, 1665, 1701, 1791, 3035, 3038, 3042, 3075, 3115, 3119, 3122, 3130, 3144, 3160, 3236, 3262, 3672, 3760, 3846
Zero-point energy: 709 kJ/mol
Entropy at 298.15 K (vibrations below 60 cm^-1 counted as 60): 582.3 J/(mol K)
Rotational constants (GHz): 0.417, 0.225, 0.176